Bonds broken and formed (calculated, isolated molecules, 298.15 K, bond dissociation enthalpies in kJ/mol, ±1.6 kJ/mol)

BCF + C → CBCF + [H][H]; broken B-H in BCF 440.1, C-H in C 438.0; formed B-C in CBCF 444.7, H-H in [H][H] 435.4; ΔH 878.1 - 880.1 = -2.0 kJ/mol